# Conformers (computed, isolated molecules, atoms numbered as in the SMILES, hydrogens last, ±0.4 kJ/mol)

## C/C(CC(=O)O)=N\O

conformer: shape, ΔE (kJ/mol)
- 1: C1-C2-C3-C4 -62°; C2-C3-C4-O5 -2°; C3-C4-O6-H14 180°; C2-N7-O8-H15 180°, 0.0
- 2: C1-C2-C3-C4 57°; C2-C3-C4-O5 -141°; C3-C4-O6-H14 178°; C2-N7-O8-H15 180°, 3.5
- 3: C1-C2-C3-C4 73°; C2-C3-C4-O5 153°; C3-C4-O6-H14 -179°; C2-N7-O8-H15 179°, 5.4
- 4: C1-C2-C3-C4 -101°; C2-C3-C4-O5 133°; C3-C4-O6-H14 6°; C2-N7-O8-H15 -176°; hydrogen bond O6-H···N7 2.05 Å, 12.0

## CN(C)[C@H]1CN1c1ccc(N)cc1

- 1: C1-N2-C4-C5 -145°; C5-N6-C7-C8 -128°; C9-C10-N11-H25 -154°, 0.0
- 2: C1-N2-C4-C5 -149°; C5-N6-C7-C8 49°; C9-C10-N11-H25 -29°, 0.0

## O=C(Nc1conn1)c1ccncc1

- 1: O1-C2-N3-C4 -1°; C2-N3-C4-C5 4°; O1-C2-C9-C10 -158°, 0.0
- 2: O1-C2-N3-C4 -165°; C2-N3-C4-C5 59°; O1-C2-C9-C10 39°, 25.9

## O=[N+]([O-])c1nc(Cl)c([C@H](O)[C@H]2CO2)[nH]1

- 1: O1-N2-C4-N5 -1°; C6-C8-C9-O10 -168°; C8-C9-O10-H16 -162°; C8-C9-C11-C12 86°; hydrogen bond O10-H···O13 2.17 Å, 0.0
- 2: O1-N2-C4-N5 -179°; C6-C8-C9-O10 -107°; C8-C9-O10-H16 59°; C8-C9-C11-C12 -31°; hydrogen bond N14-H···O13 2.23 Å, 3.0
- 3: O1-N2-C4-N5 0°; C6-C8-C9-O10 175°; C8-C9-O10-H16 -109°; C8-C9-C11-C12 36°; hydrogen bond O10-H···O13 1.97 Å, 13.0

## O=[N+]([O-])c1nc(Cl)c([C@H](O)[C@@H]2CO2)[nH]1

- 1: O1-N2-C4-N5 179°; C6-C8-C9-O10 -168°; C8-C9-O10-H16 -173°; C8-C9-C11-C12 -106°, 0.0
- 2: O1-N2-C4-N5 180°; C6-C8-C9-O10 -104°; C8-C9-O10-H16 50°; C8-C9-C11-C12 129°; hydrogen bond N14-H···O13 2.18 Å, 0.7
- 3: O1-N2-C4-N5 179°; C6-C8-C9-O10 -180°; C8-C9-O10-H16 -94°; C8-C9-C11-C12 161°; hydrogen bond O10-H···O13 2.02 Å, 1.5
- 4: O1-N2-C4-N5 0°; C6-C8-C9-O10 -96°; C8-C9-O10-H16 -63°; C8-C9-C11-C12 141°; hydrogen bond N14-H···O13 2.28 Å, 2.3

## COC[C@H](O)C(C)C

- 1: C1-O2-C3-C4 177°; O2-C3-C4-O5 -54°; C3-C4-O5-H15 44°; C3-C4-C6-C7 -58°; hydrogen bond O5-H···O2 2.15 Å, 0.0
- 2: C1-O2-C3-C4 176°; O2-C3-C4-O5 -59°; C3-C4-O5-H15 46°; C3-C4-C6-C7 -67°; hydrogen bond O5-H···O2 2.23 Å, 2.6
- 3: C1-O2-C3-C4 -175°; O2-C3-C4-O5 64°; C3-C4-O5-H15 -50°; C3-C4-C6-C7 -54°, 2.6
- 4: C1-O2-C3-C4 -82°; O2-C3-C4-O5 -55°; C3-C4-O5-H15 38°; C3-C4-C6-C7 -177°; hydrogen bond O5-H···O2 2.23 Å, 6.7
- 5: C1-O2-C3-C4 -82°; O2-C3-C4-O5 -55°; C3-C4-O5-H15 39°; C3-C4-C6-C7 56°; hydrogen bond O5-H···O2 2.22 Å, 8.0